Calculated vibrations (isolated molecules, harmonic)

CC(=O)OC[C@@H](C)Cc1ccccc1, C12H16O2

Frequencies (harmonic, cm-1): 20, 30, 38, 55, 84, 100, 135, 183, 223, 223, 280, 320, 353, 401, 410, 412, 504, 569, 600, 605, 629, 642, 712, 756, 828, 847, 860, 893, 919, 929, 964, 970, 987, 1005, 1008, 1019, 1046, 1050, 1071, 1076, 1113, 1154, 1168, 1174, 1198, 1219, 1236, 1281, 1286, 1316, 1334, 1359, 1384, 1386, 1398, 1411, 1428, 1482, 1487, 1489, 1494, 1501, 1513, 1516, 1533, 1632, 1655, 1800, 3024, 3037, 3041, 3064, 3066, 3092, 3112, 3117, 3118, 3141, 3165, 3170, 3180, 3186, 3194, 3208
Zero-point energy: 673.6 kJ/mol
Entropy at 298.15 K (vibrations below 60 cm^-1 counted as 60): 504.0 J/(mol K)
Rotational constants (GHz): 1.006, 0.430, 0.343

CC(=O)OC[C@@H](C)F, C5H9FO2

Frequencies (harmonic, cm-1): 51, 60, 88, 98, 222, 247, 316, 319, 429, 463, 522, 613, 676, 850, 861, 940, 960, 1010, 1074, 1098, 1133, 1162, 1186, 1277, 1324, 1355, 1387, 1410, 1420, 1442, 1476, 1481, 1488, 1498, 1508, 1798, 3050, 3068, 3080, 3094, 3130, 3143, 3144, 3148, 3183
Zero-point energy: 366.5 kJ/mol
Entropy at 298.15 K (vibrations below 60 cm^-1 counted as 60): 399.3 J/(mol K)
Rotational constants (GHz): 4.186, 1.133, 1.019

CC(=O)OC[C@@H](C)N[N+](=O)[O-], C5H10N2O4

Frequencies (harmonic, cm-1): 35, 54, 67, 99, 113, 143, 202, 225, 240, 317, 331, 416, 442, 525, 587, 606, 636, 667, 782, 790, 856, 912, 942, 975, 1012, 1068, 1076, 1087, 1137, 1176, 1200, 1281, 1301, 1341, 1362, 1406, 1410, 1421, 1430, 1447, 1479, 1487, 1492, 1504, 1513, 1643, 1787, 3046, 3066, 3069, 3082, 3124, 3144, 3148, 3152, 3187, 3522
Zero-point energy: 440.0 kJ/mol
Entropy at 298.15 K (vibrations below 60 cm^-1 counted as 60): 453.3 J/(mol K)
Rotational constants (GHz): 1.565, 0.760, 0.586

CC(=O)OC[C@@H](C)P(C)(C)=O, C7H15O3P

Frequencies (harmonic, cm-1): 76, 82, 102, 108, 135, 154, 174, 186, 205, 219, 240, 263, 274, 297, 338, 392, 409, 443, 575, 602, 638, 674, 718, 746, 841, 858, 873, 898, 916, 956, 984, 990, 1025, 1057, 1071, 1124, 1158, 1234, 1253, 1274, 1312, 1324, 1336, 1336, 1393, 1408, 1424, 1453, 1464, 1467, 1482, 1483, 1489, 1503, 1510, 1516, 1799, 3020, 3041, 3043, 3045, 3062, 3070, 3116, 3130, 3131, 3135, 3138, 3145, 3149, 3151, 3180
Zero-point energy: 573.1 kJ/mol
Entropy at 298.15 K (vibrations below 60 cm^-1 counted as 60): 481.6 J/(mol K)
Rotational constants (GHz): 1.414, 0.757, 0.664

CC(=O)OC[C@@H](C)S, C5H10O2S

Frequencies (harmonic, cm-1): 46, 59, 83, 91, 214, 242, 245, 273, 311, 346, 424, 476, 610, 658, 746, 850, 874, 923, 946, 1000, 1054, 1071, 1074, 1164, 1175, 1259, 1276, 1315, 1370, 1403, 1413, 1425, 1480, 1487, 1488, 1504, 1507, 1799, 2702, 3041, 3067, 3082, 3096, 3121, 3135, 3141, 3147, 3182
Zero-point energy: 385.2 kJ/mol
Entropy at 298.15 K (vibrations below 60 cm^-1 counted as 60): 417.6 J/(mol K)
Rotational constants (GHz): 3.736, 0.839, 0.759

CC(=O)OC[C@@H](C)[N+](=O)[O-], C5H9NO4

Frequencies (harmonic, cm-1): 31, 48, 58, 90, 104, 192, 216, 267, 281, 338, 387, 494, 532, 610, 634, 674, 749, 852, 875, 941, 966, 1010, 1075, 1087, 1108, 1151, 1190, 1268, 1309, 1348, 1355, 1397, 1410, 1421, 1436, 1480, 1483, 1487, 1500, 1511, 1618, 1805, 3057, 3068, 3089, 3140, 3141, 3144, 3152, 3164, 3185
Zero-point energy: 394.3 kJ/mol
Entropy at 298.15 K (vibrations below 60 cm^-1 counted as 60): 437.1 J/(mol K)
Rotational constants (GHz): 2.191, 0.892, 0.772